**Calculated enthalpies of isomers (isolated molecules, 298.15 K)**

C7H8ClN (±0.008 eV)

isomer,relative enthalpy (eV)
CC#C/C=C/C=N/CCl,0.000
CC#C/C=C\C=N\CCl,0.001
CC#C/C=C/C=N\CCl,0.117
CC#C/C=C\C=N/CCl,0.138

C5H13FO2Si (±0.018 eV)

isomer,relative enthalpy (eV)
C[Si](C)(C)C(O)(O)CF,0.000
COC(CF)(C[SiH3])OC,1.987

C6H11O3P (±0.009 eV)

isomer,relative enthalpy (eV)
CP(C)[C@H]1C(=O)OC[C@H]1O,0.000
CP(C)[C@H]1C(=O)OC[C@@H]1O,0.025